# Computed enthalpies of homolysis (isolated molecules, 298.15 K, some bonds left out, ±0.5 kcal/mol)

## CC#CCC(=O)C(O)c1ccccc1

bond	radicals formed	enthalpy of homolysis (kcal/mol)
C-C	methyl radical, [CH3] + [C]#CCC(=O)C(O)c1ccccc1	126.6
C-C	[C]#CC + [CH2]C(=O)C(O)c1ccccc1	117.9
C-H	CC#CCC(=O)C(O)c1[c]cccc1 + hydrogen atom, [H]	112.9
C-H	CC#CCC(=O)C(O)c1cc[c]cc1 + hydrogen atom, [H]	112.9
C-H	CC#CCC(=O)C(O)c1c[c]ccc1 + hydrogen atom, [H]	112.6
O-H	CC#CCC(=O)C([O])c1ccccc1 + hydrogen atom, [H]	107.6
C-H	[CH2]C#CCC(=O)C(O)c1ccccc1 + hydrogen atom, [H]	91.2
C-C	CC#CCC(=O)[CH]O + phenyl radical, [c]1ccccc1	84.0
C-H	CC#C[CH]C(=O)C(O)c1ccccc1 + hydrogen atom, [H]	83.2
C-O	CC#CCC(=O)[CH]c1ccccc1 + hydroxyl radical, [OH]	80.7
C-C	[CH2]C#CC + O=[C]C(O)c1ccccc1	75.7
C-H	CC#CCC(=O)[C](O)c1ccccc1 + hydrogen atom, [H]	75.7
C-C	CC#CC[C]=O + O[CH]c1ccccc1	71.6

## CC(C)(CC#N)C(N)=O

bond	radicals formed	enthalpy of homolysis (kcal/mol)
C-C	[CH2]C(C)(C)C(N)=O + [C]#N	121.1
N-H	CC(C)(CC#N)C([NH])=O + hydrogen atom, [H]	111.7
C-H	[CH2]C(C)(CC#N)C(N)=O + hydrogen atom, [H]	101.4
C-N	CC(C)([C]=O)CC#N + amino radical, [NH2]	98.2
C-H	CC(C)([CH]C#N)C(N)=O + hydrogen atom, [H]	93.4
C-C	C[C](C)CC#N + N[C]=O	84.5
C-C	methyl radical, [CH3] + C[C](CC#N)C(N)=O	83.0
C-C	C[C](C)C(N)=O + [CH2]C#N	74.9

## CCC1CCCC(S(C)(=O)=O)N1

bond	radicals formed	enthalpy of homolysis (kcal/mol)
C-H	[CH2]S(=O)(=O)C1CCCC(CC)N1 + hydrogen atom, [H]	104.2
C-H	CCC1CC[CH]C(S(C)(=O)=O)N1 + hydrogen atom, [H]	101.4
C-H	[CH2]CC1CCCC(S(C)(=O)=O)N1 + hydrogen atom, [H]	101.0
C-H	CCC1[CH]CCC(S(C)(=O)=O)N1 + hydrogen atom, [H]	100.7
C-H	CCC1C[CH]CC(S(C)(=O)=O)N1 + hydrogen atom, [H]	99.5
C-H	C[CH]C1CCCC(S(C)(=O)=O)N1 + hydrogen atom, [H]	99.3
N-H	CCC1CCCC(S(C)(=O)=O)[N]1 + hydrogen atom, [H]	96.8
C-H	CC[C]1CCCC(S(C)(=O)=O)N1 + hydrogen atom, [H]	92.3
C-C	methyl radical, [CH3] + [CH2]C1CCCC(S(C)(=O)=O)N1	90.3
C-H	CCC1CCC[C](S(C)(=O)=O)N1 + hydrogen atom, [H]	87.4
C-C	ethyl radical, [CH2]C + CS(=O)(=O)C1CCC[CH]N1	83.7
C-S	CCC1CCC[CH]N1 + C[S](=O)=O	67.1

## N#CCCNC(=O)CC(F)(F)F

bond	radicals formed	enthalpy of homolysis (kcal/mol)
C-F	N#CCCNC(=O)C[C](F)F + fluorine atom, [F]	126.5
C-C	[C]#N + [CH2]CNC(=O)CC(F)(F)F	122.0
N-H	N#CCC[N]C(=O)CC(F)(F)F + hydrogen atom, [H]	110.6
C-H	N#CCCNC(=O)[CH]C(F)(F)F + hydrogen atom, [H]	100.4
C-N	[CH2]CC#N + [NH]C(=O)CC(F)(F)F	99.4
C-N	N#CCC[NH] + O=[C]CC(F)(F)F	98.9
C-H	N#CC[CH]NC(=O)CC(F)(F)F + hydrogen atom, [H]	95.6
C-H	N#C[CH]CNC(=O)CC(F)(F)F + hydrogen atom, [H]	95.4
C-C	[CH2]C(=O)NCCC#N + F[C](F)F	94.6
C-C	N#CCCN[C]=O + [CH2]C(F)(F)F	89.2
C-C	[CH2]C#N + [CH2]NC(=O)CC(F)(F)F	77.8